## Bonds broken and formed, computed (isolated molecules, 298.15 K, bond dissociation enthalpies in kcal/mol, from a machine-learned potential, ±0.5 kcal/mol)

Cc1ccc(CC(=C=O)N(C)C)cc1 + chlorine (ClCl) → Cc1ccc(CC(=C=O)N(C)C)cc1Cl + hydrogen chloride (Cl)
Broken: C-H in Cc1ccc(CC(=C=O)N(C)C)cc1 112.3, Cl-Cl in chlorine (ClCl) 57.8
Formed: C-Cl in Cc1ccc(CC(=C=O)N(C)C)cc1Cl 97.6, H-Cl in hydrogen chloride (Cl) 103.0
ΔH = 170.1 - 200.6 = -30.5 kcal/mol

CC(C)CC(N)(O)C(=O)O + chloromethane (CCl) → methane (C) + CC(CCl)CC(N)(O)C(=O)O
Broken: H-C in CC(C)CC(N)(O)C(=O)O 101.5, C-Cl in chloromethane (CCl) 83.6
Formed: H-C in methane (C) 104.7, C-Cl in CC(CCl)CC(N)(O)C(=O)O 84.3
ΔH = 185.1 - 189.0 = -3.9 kcal/mol

C=Cc1c[nH]c(C)n1 + hydrogen chloride (Cl) → C=Cc1c[nH]c(CCl)n1 + hydrogen ([H][H])
Broken: C-H in C=Cc1c[nH]c(C)n1 89.8, Cl-H in hydrogen chloride (Cl) 103.0
Formed: C-Cl in C=Cc1c[nH]c(CCl)n1 71.1, H-H in hydrogen ([H][H]) 104.1
ΔH = 192.8 - 175.2 = 17.6 kcal/mol